Relaxed molecules: calculated positions (Å); atoms in the order of the SMILES, hydrogens last

atom x y z
N1 -2.824 0.235 3.278
C2 -2.140 0.640 2.130
C3 -2.825 0.859 0.933
C4 -2.132 1.203 -0.220
C5 -0.745 1.340 -0.219
C6 -0.003 1.650 -1.489
C7 0.267 0.376 -2.294
Cl8 1.023 0.834 -3.863
C9 1.126 -0.607 -1.548
C10 0.529 -1.710 -0.944
C11 1.276 -2.587 -0.164
C12 2.631 -2.350 0.004
Cl13 3.573 -3.437 0.968
C14 3.249 -1.258 -0.596
C15 2.491 -0.391 -1.368
C16 -0.069 1.116 0.980
C17 -0.751 0.774 2.139
H18 -3.790 0.515 3.305
H19 -2.355 0.458 4.140
H20 -3.903 0.760 0.909
H21 -2.685 1.376 -1.135
H22 0.953 2.129 -1.270
H23 -0.579 2.333 -2.114
H24 -0.678 -0.095 -2.558
H25 -0.532 -1.881 -1.067
H26 0.814 -3.442 0.307
H27 4.308 -1.098 -0.458
H28 2.967 0.453 -1.849
H29 1.009 1.205 1.007
H30 -0.203 0.602 3.056

SMILES: Nc1ccc(C[C@@H](Cl)c2ccc(Cl)cc2)cc1

---

atom x y z
C1 -0.227 2.014 -0.588
C2 -0.320 0.631 0.046
N3 0.041 0.741 1.455
C4 -1.708 0.127 -0.124
N5 -2.768 -0.328 -0.225
C6 0.637 -0.359 -0.635
B7 0.701 -1.818 0.003
O8 1.886 -2.465 0.179
O9 -0.393 -2.513 0.409
H10 -0.469 1.968 -1.648
H11 -0.914 2.709 -0.106
H12 0.790 2.382 -0.465
H13 -0.542 1.426 1.920
H14 -0.094 -0.141 1.935
H15 1.623 0.109 -0.615
H16 0.352 -0.448 -1.687
H17 2.641 -1.936 -0.070
H18 -1.236 -2.097 0.217

SMILES: C[C@@](N)(C#N)CB(O)O